Reaction enthalpies from bond strengths (computed, isolated molecules, 298.15 K, bond dissociation enthalpies in kJ/mol, from a machine-learned potential, ±1.9 kJ/mol)

CC(=O)C=C=O + ClCl → Cl + O=C=CC(=O)CCl; broken H-C in CC(=O)C=C=O 405, Cl-Cl in ClCl 242; formed H-Cl in Cl 431, C-Cl in O=C=CC(=O)CCl 322; ΔH 647 - 753 = -106 kJ/mol